# Electron affinities of radicals, computed (isolated molecules, 298.15 K, from a machine-learned potential, ±1.8 kJ/mol)

{"radical": "[O]c1cc(C(F)(F)F)on1", "anion": "[O-]c1cc(C(F)(F)F)on1", "electron_affinity_kj_per_mol": 316.6}
{"radical": "[O]c1cc(C2CC2)no1", "anion": "[O-]c1cc(C2CC2)no1", "electron_affinity_kj_per_mol": 253.4}
{"radical": "[O]c1cc(Cl)no1", "anion": "[O-]c1cc(Cl)no1", "electron_affinity_kj_per_mol": 299.1}
{"radical": "[O]c1cc(Cl)on1", "anion": "[O-]c1cc(Cl)on1", "electron_affinity_kj_per_mol": 295.1}
{"radical": "[O]c1cc(F)no1", "anion": "[O-]c1cc(F)no1", "electron_affinity_kj_per_mol": 295.4}
{"radical": "[O]c1cc(S)no1", "anion": "[O-]c1cc(S)no1", "electron_affinity_kj_per_mol": 281.2}
{"radical": "Oc1cc([S])no1", "anion": "Oc1cc([S-])no1", "electron_affinity_kj_per_mol": 269.8}
{"radical": "[O]c1cc(S)on1", "anion": "[O-]c1cc(S)on1", "electron_affinity_kj_per_mol": 278.8}
{"radical": "Oc1cc([S])on1", "anion": "Oc1cc([S-])on1", "electron_affinity_kj_per_mol": 281.5}
{"radical": "[S]c1cc(Br)no1", "anion": "[S-]c1cc(Br)no1", "electron_affinity_kj_per_mol": 306.7}